# Computed reaction thermochemistry (gas phase, 298.15 K, ±0.8 kcal/mol)

reaction: reaction enthalpy (kcal/mol) | ΔG (kcal/mol)
NC(=O)c1cccnc1CO + O[N+](=O)[O-] -> NC(=O)c1cc([N+](=O)[O-])cnc1CO + O: -26.9 | -25.6
NC(=O)c1cccnc1CO -> NC(=O)c1cccnc1C=O + [H][H]: 19.4 | 10.5
NC(=O)c1cccnc1CO + ClCl -> NC(=O)c1c(Cl)ccnc1CO + Cl: -25.9 | -25.4
NC(=O)c1cccnc1CO + O[N+](=O)[O-] -> NC(=O)c1c([N+](=O)[O-])ccnc1CO + O: -22.2 | -20.9